Relaxed molecules, computed positions (Å). Atoms in the order of the SMILES, hydrogens last

**FC(F)(F)c1ccc([C@H]2O[C@H]2[C@@H]2CO2)cc1**

atom x y z
F1 -1.271 1.974 -3.915
C2 -2.080 1.962 -2.847
F3 -3.135 1.204 -3.156
F4 -2.528 3.216 -2.693
C5 -1.369 1.479 -1.620
C6 -1.943 0.524 -0.793
C7 -1.276 0.117 0.359
C8 -0.041 0.666 0.683
C9 0.684 0.254 1.913
O10 0.108 -0.798 2.686
C11 1.359 -1.048 2.042
C12 1.356 -2.052 0.951
C13 1.979 -3.356 1.164
O14 2.655 -2.335 0.424
C15 0.527 1.630 -0.152
C16 -0.130 2.033 -1.302
H17 -2.906 0.104 -1.041
H18 -1.714 -0.620 1.016
H19 1.082 1.070 2.507
H20 2.211 -1.116 2.712
H21 0.571 -1.959 0.209
H22 2.413 -3.581 2.131
H23 1.651 -4.203 0.577
H24 1.487 2.060 0.099
H25 0.311 2.774 -1.954

Bonds of each atom but hydrogen, with their lengths:
F1: C2 1.340
C2: F1 1.340, F3 1.335, F4 1.340, C5 1.498
F3: C2 1.335
F4: C2 1.340
C5: C2 1.498, C6 1.388, C16 1.394
C6: C5 1.388, C7 1.392, H17 1.079
C7: C6 1.392, C8 1.390, H18 1.080
C8: C7 1.390, C9 1.486, C15 1.396
C9: C8 1.486, O10 1.427, C11 1.472, H19 1.085
O10: C9 1.427, C11 1.429
C11: C9 1.472, O10 1.429, C12 1.483, H20 1.086
C12: C11 1.483, C13 1.461, O14 1.430, H21 1.084
C13: C12 1.461, O14 1.431, H22 1.084, H23 1.081
O14: C12 1.430, C13 1.431
C15: C8 1.396, C16 1.384, H24 1.081
C16: C5 1.394, C15 1.384, H25 1.081

Angles: F1–C2–F3 107°, F1–C2–F4 107°, F1–C2–C5 112°, F3–C2–F4 107°, F3–C2–C5 112°, F4–C2–C5 111°, C2–C5–C6 121°, C2–C5–C16 119°, C6–C5–C16 120°, C5–C6–C7 120°, C6–C7–C8 120°, C7–C8–C9 121°, C7–C8–C15 120°, C9–C8–C15 119°, C8–C9–O10 117°, C8–C9–C11 123°, O10–C9–C11 59°, C9–O10–C11 62°, C9–C11–O10 59°, C9–C11–C12 122°, O10–C11–C12 117°, C11–C12–C13 120°, C11–C12–O14 114°, C13–C12–O14 59°, C12–C13–O14 59°, C12–O14–C13 61°, C8–C15–C16 120°, C5–C16–C15 120°

**CC(=O)N/C=C/c1ccco1**

atom x y z
C1 3.026 2.847 0.781
C2 1.668 2.212 0.940
O3 0.843 2.615 1.732
N4 1.441 1.121 0.136
C5 0.260 0.392 0.179
C6 0.028 -0.678 -0.593
C7 -1.198 -1.434 -0.561
C8 -1.609 -2.533 -1.257
C9 -2.931 -2.830 -0.801
C10 -3.222 -1.894 0.134
O11 -2.178 -1.035 0.295
H12 3.661 2.516 1.602
H13 3.507 2.590 -0.159
H14 2.916 3.924 0.854
H15 2.163 0.840 -0.505
H16 -0.458 0.767 0.892
H17 0.775 -1.025 -1.297
H18 -1.036 -3.058 -2.000
H19 -3.575 -3.628 -1.123
H20 -4.082 -1.707 0.751

Bonds of each atom but hydrogen, with their lengths:
C1: C2 1.508, H12 1.089, H13 1.087, H14 1.085
C2: C1 1.508, O3 1.213, N4 1.374
O3: C2 1.213
N4: C2 1.374, C5 1.389, H15 1.006
C5: N4 1.389, C6 1.340, H16 1.079
C6: C5 1.340, C7 1.441, H17 1.084
C7: C6 1.441, C8 1.364, O11 1.361
C8: C7 1.364, C9 1.430, H18 1.075
C9: C8 1.430, C10 1.355, H19 1.075
C10: C9 1.355, O11 1.362, H20 1.075
O11: C7 1.361, C10 1.362

Angles: C1–C2–O3 123°, C1–C2–N4 115°, O3–C2–N4 122°, C2–N4–C5 123°, N4–C5–C6 123°, C5–C6–C7 124°, C6–C7–C8 132°, C6–C7–O11 118°, C8–C7–O11 110°, C7–C8–C9 106°, C8–C9–C10 106°, C9–C10–O11 111°, C7–O11–C10 107°

C5=C6 E: N4 and C7 on opposite sides